**Proton affinities (calculated, gas phase, 298.15 K, machine-learned potential, ±2 kJ/mol)**

**NCc1nc2ccc(-c3ccccc3)cc2[nH]1**

| ion formed | atom | proton affinity (kJ/mol) |
| --- | --- | --- |
| NCc1[nH]c2cc(-c3ccccc3)ccc2[nH+]1 | N | 985.6 |
| [NH3+]Cc1nc2ccc(-c3ccccc3)cc2[nH]1 | N | 931.2 |

**NCc1nc2ccc(C(F)(F)F)cc2[nH]1**

| ion formed | atom | proton affinity (kJ/mol) |
| --- | --- | --- |
| NCc1[nH]c2cc(C(F)(F)F)ccc2[nH+]1 | N | 951.9 |
| [NH3+]Cc1nc2ccc(C(F)(F)F)cc2[nH]1 | N | 906.0 |

**NCc1nc2ccc(Cc3ccccc3)cc2[nH]1**

| ion formed | atom | proton affinity (kJ/mol) |
| --- | --- | --- |
| NCc1[nH]c2cc(Cc3ccccc3)ccc2[nH+]1 | N | 993.1 |
| [NH3+]Cc1nc2ccc(Cc3ccccc3)cc2[nH]1 | N | 937.5 |

**NCc1nc2ccc(Cl)cc2[nH]1**

| ion formed | atom | proton affinity (kJ/mol) |
| --- | --- | --- |
| NCc1[nH]c2cc(Cl)ccc2[nH+]1 | N | 964.4 |
| [NH3+]Cc1nc2ccc(Cl)cc2[nH]1 | N | 915.8 |

**NCc1nc2ccc(S)cc2[nH]1**

| ion formed | atom | proton affinity (kJ/mol) |
| --- | --- | --- |
| NCc1[nH]c2cc(S)ccc2[nH+]1 | N | 976.0 |
| [NH3+]Cc1nc2ccc(S)cc2[nH]1 | N | 924.9 |
| NCc1nc2ccc([SH2+])cc2[nH]1 | S | 825.3 |

**NCc1nc2ccc([N+](=O)[O-])cc2[nH]1**

| ion formed | atom | proton affinity (kJ/mol) |
| --- | --- | --- |
| NCc1[nH]c2cc([N+](=O)[O-])ccc2[nH+]1 | N | 936.6 |
| [NH3+]Cc1nc2ccc([N+](=O)[O-])cc2[nH]1 | N | 894.3 |

**NCc1nc2ccccc2[nH]1**

| ion formed | atom | proton affinity (kJ/mol) |
| --- | --- | --- |
| NCc1[nH]c2ccccc2[nH+]1 | N | 980.2 |
| [NH3+]Cc1nc2ccccc2[nH]1 | N | 928.1 |

**Nc1ccc2nc(C(=O)O)[nH]c2c1**

| ion formed | atom | proton affinity (kJ/mol) |
| --- | --- | --- |
| Nc1ccc2[nH+]c(C(=O)O)[nH]c2c1 | N | 945.8 |
| Nc1ccc2nc(C(O)=[OH+])[nH]c2c1 | O | 869.5 |
| [NH3+]c1ccc2nc(C(=O)O)[nH]c2c1 | N | 864.4 |
| Nc1ccc2nc(C(=O)[OH2+])[nH]c2c1 | O | 780.9 |

**Nc1ccc2nc(CO)[nH]c2c1**

| ion formed | atom | proton affinity (kJ/mol) |
| --- | --- | --- |
| Nc1ccc2[nH+]c(CO)[nH]c2c1 | N | 985.3 |
| [NH3+]c1ccc2nc(CO)[nH]c2c1 | N | 904.5 |

**Nc1ccc2nc(Cc3ccccc3)[nH]c2c1**

| ion formed | atom | proton affinity (kJ/mol) |
| --- | --- | --- |
| Nc1ccc2[nH+]c(Cc3ccccc3)[nH]c2c1 | N | 1001.9 |
| [NH3+]c1ccc2nc(Cc3ccccc3)[nH]c2c1 | N | 907.2 |

**Nc1ccc2nc(O)[nH]c2c1**

| ion formed | atom | proton affinity (kJ/mol) |
| --- | --- | --- |
| Nc1ccc2[nH+]c(O)[nH]c2c1 | N | 949.3 |
| [NH3+]c1ccc2nc(O)[nH]c2c1 | N | 899.4 |
| Nc1ccc2nc([OH2+])[nH]c2c1 | O | 702.3 |

**Nc1ccc2nc(S)[nH]c2c1**

| ion formed | atom | proton affinity (kJ/mol) |
| --- | --- | --- |
| Nc1ccc2[nH+]c(S)[nH]c2c1 | N | 966.2 |
| [NH3+]c1ccc2nc(S)[nH]c2c1 | N | 893.8 |
| Nc1ccc2nc([SH2+])[nH]c2c1 | S | 775.2 |